A relaxed molecule, computed positions (Å). Atoms in the order of the SMILES, hydrogens last

Positions:
O1 1.35 -1.91 -1.19
C2 1.66 -0.54 -0.93
C3 0.68 0.30 -1.68
C4 0.30 1.64 -1.13
C5 -0.70 0.53 -1.12
C6 -1.11 -0.15 0.13
C7 -0.93 0.31 1.37
C8 -1.34 -0.48 2.55
F9 -0.27 -0.76 3.34
F10 -2.20 0.25 3.33
H11 2.01 -2.46 -0.77
H12 2.68 -0.31 -1.27
H13 1.60 -0.33 0.14
H14 0.74 0.20 -2.76
H15 0.75 1.93 -0.19
H16 0.15 2.46 -1.82
H17 -1.48 0.58 -1.87
H18 -1.60 -1.11 0.00
H19 -0.46 1.26 1.57
H20 -1.83 -1.42 2.30

SMILES: OC[C@@H]1C[C@@H]1/C=C/C(F)F